**Isomers (calculated, isolated molecules, 298.15 K)**

C12H16N2O (±0.2 kcal/mol):

{"isomer": "NC[C@H]1CC[C@H](c2ccc(N)cc2)C1=O", "relative_enthalpy_kcal_per_mol": 0.0}
{"isomer": "NC[C@H]1CC[C@@H](c2ccc(N)cc2)C1=O", "relative_enthalpy_kcal_per_mol": 0.5}

C7H8ClF3O (±0.2 kcal/mol):

{"isomer": "C=CO[C@H](/C=C/C(F)(F)F)CCl", "relative_enthalpy_kcal_per_mol": 0.0}
{"isomer": "C=CO[C@H](/C=C\\C(F)(F)F)CCl", "relative_enthalpy_kcal_per_mol": 2.5}

C5H11NOS (±0.4 kcal/mol):

{"isomer": "CC(=O)N[C@H](C)CS", "relative_enthalpy_kcal_per_mol": 0.0}
{"isomer": "CC(=S)OCN(C)C", "relative_enthalpy_kcal_per_mol": 30.7}
{"isomer": "CC[C@H]1N[C@@H]1[S@](C)=O", "relative_enthalpy_kcal_per_mol": 52.9}
{"isomer": "CS[C@H]1CCN(O)C1", "relative_enthalpy_kcal_per_mol": 54.3}

C7H10N2O (±0.5 kcal/mol):

{"isomer": "Nc1ncccc1CCO", "relative_enthalpy_kcal_per_mol": 0.0}
{"isomer": "CCOc1nccc(C)n1", "relative_enthalpy_kcal_per_mol": 2.4}
{"isomer": "c1nc2c(o1)CCCCN2", "relative_enthalpy_kcal_per_mol": 12.7}
{"isomer": "c1cc2c([nH]1)OCNCC2", "relative_enthalpy_kcal_per_mol": 19.3}
{"isomer": "c1cc2c(o1)NCNCC2", "relative_enthalpy_kcal_per_mol": 25.7}
{"isomer": "NC[C@H]1Cc2conc2C1", "relative_enthalpy_kcal_per_mol": 44.3}